## Tautomeric equilibria, calculated (gas phase, 298.15 K, ±2 kJ/mol)

tautomer A	tautomer B	ΔH (A to B) (kJ/mol)	ΔG (A to B) (kJ/mol)
O=C1C=CCC(c2cccs2)C1	OC1=CC=CC(c2cccs2)C1	44.9	45.1
O=C1C=CCC(c2cccs2)C1	OC1=CC(c2cccs2)CC=C1	50.6	50.6
O=C1C=CCC(c2cccs2)C1	OC1=CC(c2cccs2)C=CC1	46.8	46.3
O=C1C=CCC(c2cccs2)C1	O=C1CC=CC(c2cccs2)C1	14.7	13.3
CC(=O)Cn1ccc(=O)cc1	C=C(O)Cn1ccc(=O)cc1	39.9	42.0
CC(=O)Cn1ccc(=O)cc1	CC(O)=Cn1ccc(=O)cc1	28.8	30.3
CC(=O)Nn1ccc(=O)cc1	CC(O)=Nn1ccc(=O)cc1	28.8	31.3
CC(=O)Nn1ccc(=O)cc1	C=C(O)Nn1ccc(=O)cc1	87.6	90.8
CC(=O)n1ccc(=O)cc1	C=C(O)n1ccc(=O)cc1	86.1	86.5
NC(=O)n1ccc(=O)cc1	N=C(O)n1ccc(=O)cc1	64.7	64.5
O=c1cc[nH]cc1	O=C1C=CN=CC1	67.3	62.2
O=c1cc[nH]cc1	Oc1ccncc1	-12.6	-13.7